Vibrations (calculated, isolated molecules, harmonic)

C[C@@H](CCS)N(C)C, C6H15NS:

Harmonic vibrations (cm^-1): 59, 76, 136, 186, 219, 252, 262, 289, 290, 314, 328, 414, 443, 528, 539, 687, 706, 775, 885, 909, 968, 1007, 1036, 1073, 1092, 1104, 1122, 1169, 1180, 1195, 1253, 1279, 1315, 1322, 1349, 1397, 1403, 1421, 1442, 1462, 1470, 1483, 1492, 1498, 1503, 1510, 1520, 1528, 2702, 2955, 2963, 3019, 3038, 3045, 3065, 3072, 3075, 3077, 3112, 3114, 3118, 3123, 3133
Zero-point energy: 129.4 kcal/mol
Entropy at 298.15 K (vibrations below 60 cm^-1 counted as 60): 416.0 J/(mol K)
Rotational constants (GHz): 2.322, 1.041, 0.940

CC(C)c1cnc2c(c1)C[C@@H](C(C)(C)C)NC2, C15H24N2:

Harmonic vibrations (cm^-1): 31, 39, 70, 93, 110, 153, 178, 208, 229, 233, 251, 259, 268, 270, 292, 297, 313, 334, 369, 388, 393, 435, 450, 451, 489, 530, 535, 575, 612, 636, 708, 739, 757, 803, 847, 877, 899, 913, 932, 947, 951, 953, 958, 965, 974, 974, 1001, 1032, 1040, 1089, 1094, 1118, 1141, 1153, 1167, 1181, 1206, 1212, 1231, 1242, 1268, 1274, 1289, 1299, 1304, 1325, 1351, 1366, 1370, 1376, 1389, 1397, 1401, 1402, 1421, 1426, 1454, 1473, 1480, 1488, 1489, 1493, 1495, 1497, 1500, 1501, 1510, 1511, 1517, 1519, 1530, 1614, 1647, 2995, 3018, 3024, 3027, 3031, 3031, 3032, 3032, 3035, 3074, 3095, 3099, 3101, 3102, 3103, 3108, 3109, 3111, 3117, 3119, 3130, 3150, 3151, 3494
Zero-point energy: 230.5 kcal/mol
Entropy at 298.15 K (vibrations below 60 cm^-1 counted as 60): 547.2 J/(mol K)
Rotational constants (GHz): 1.001, 0.229, 0.204

O=C[C@@H]1CN[C@@H](CCO)CC[C@H]1NC(=O)Nc1ccnnc1, C14H21N5O3:

Harmonic vibrations (cm^-1): 18, 20, 25, 44, 62, 73, 76, 95, 101, 122, 152, 166, 193, 219, 246, 252, 262, 268, 283, 308, 338, 344, 354, 387, 394, 432, 443, 463, 505, 514, 526, 547, 568, 580, 645, 684, 745, 757, 763, 776, 792, 842, 859, 873, 886, 905, 919, 923, 960, 998, 1001, 1011, 1031, 1046, 1057, 1065, 1082, 1085, 1099, 1108, 1113, 1117, 1137, 1150, 1178, 1189, 1197, 1215, 1228, 1241, 1246, 1262, 1272, 1297, 1308, 1322, 1328, 1334, 1338, 1344, 1364, 1380, 1389, 1396, 1403, 1408, 1420, 1422, 1460, 1484, 1486, 1489, 1491, 1509, 1511, 1530, 1535, 1562, 1619, 1633, 1765, 1772, 2932, 2937, 2984, 2988, 3036, 3039, 3042, 3044, 3054, 3070, 3074, 3088, 3094, 3098, 3152, 3193, 3262, 3561, 3606, 3629, 3858
Zero-point energy: 225.7 kcal/mol
Entropy at 298.15 K (vibrations below 60 cm^-1 counted as 60): 642.8 J/(mol K)
Rotational constants (GHz): 0.886, 0.094, 0.090

ClCOCOc1ccccc1, C8H9ClO2:

Harmonic vibrations (cm^-1): 29, 52, 64, 138, 189, 284, 300, 407, 419, 478, 513, 544, 615, 656, 704, 712, 768, 796, 839, 910, 960, 981, 1000, 1014, 1017, 1046, 1084, 1104, 1123, 1171, 1195, 1198, 1257, 1294, 1324, 1350, 1359, 1363, 1443, 1493, 1506, 1525, 1535, 1640, 1652, 3079, 3102, 3143, 3186, 3193, 3194, 3206, 3214, 3223
Zero-point energy: 99.5 kcal/mol
Entropy at 298.15 K (vibrations below 60 cm^-1 counted as 60): 420.3 J/(mol K)
Rotational constants (GHz): 3.042, 0.406, 0.384

CC(=O)Oc1cc(N(C)C)ccn1, C9H12N2O2:

Harmonic vibrations (cm^-1): 28, 60, 62, 95, 108, 112, 153, 168, 247, 264, 277, 314, 397, 422, 470, 523, 543, 560, 599, 628, 707, 739, 776, 821, 837, 894, 944, 984, 1000, 1019, 1040, 1070, 1089, 1138, 1140, 1157, 1182, 1242, 1250, 1273, 1315, 1341, 1407, 1408, 1449, 1468, 1481, 1487, 1488, 1497, 1503, 1519, 1531, 1553, 1599, 1660, 1825, 3000, 3005, 3067, 3090, 3092, 3141, 3143, 3150, 3180, 3183, 3233, 3240
Zero-point energy: 127.8 kcal/mol
Entropy at 298.15 K (vibrations below 60 cm^-1 counted as 60): 482.1 J/(mol K)
Rotational constants (GHz): 1.714, 0.446, 0.383

CCO[C@H]1C[C@@H](C(C)(C)C)C1, C10H20O:

Harmonic vibrations (cm^-1): 43, 45, 81, 98, 177, 190, 231, 247, 266, 268, 278, 300, 343, 363, 388, 426, 476, 486, 508, 596, 745, 816, 825, 835, 910, 939, 949, 953, 958, 964, 1010, 1016, 1041, 1071, 1090, 1095, 1132, 1152, 1180, 1191, 1214, 1226, 1254, 1258, 1269, 1278, 1307, 1310, 1314, 1375, 1389, 1399, 1403, 1409, 1429, 1445, 1473, 1489, 1491, 1491, 1492, 1507, 1509, 1511, 1513, 1524, 1533, 2982, 2996, 3017, 3020, 3023, 3027, 3035, 3050, 3060, 3072, 3096, 3099, 3100, 3101, 3106, 3114, 3125, 3129, 3135, 3136
Zero-point energy: 178.6 kcal/mol
Entropy at 298.15 K (vibrations below 60 cm^-1 counted as 60): 468.1 J/(mol K)
Rotational constants (GHz): 2.623, 0.468, 0.458